**Calculated vibrations of C#Cc1nnnc2ccc(Cc3ccncc3)cc12, C15H10N4 (gas phase, harmonic)**

Harmonic vibrations (cm^-1): 16, 31, 45, 74, 107, 124, 175, 193, 249, 253, 325, 345, 373, 383, 428, 443, 492, 495, 509, 551, 573, 615, 622, 670, 671, 678, 686, 712, 746, 768, 813, 828, 843, 863, 886, 902, 903, 920, 960, 965, 982, 999, 1005, 1009, 1072, 1092, 1105, 1162, 1183, 1196, 1210, 1239, 1248, 1275, 1277, 1286, 1330, 1371, 1382, 1425, 1443, 1446, 1482, 1510, 1533, 1547, 1612, 1618, 1650, 1668, 2173, 3035, 3076, 3172, 3173, 3177, 3189, 3192, 3198, 3214, 3456
Zero-point energy: 135.3 kcal/mol
Entropy at 298.15 K (vibrations below 60 cm^-1 counted as 60): 512.5 J/(mol K)
Rotational constants (GHz): 0.707, 0.253, 0.198